Vibrations (calculated, isolated molecules, harmonic)

**CSc1cncc(NC[C@@H]2CS[C@@H]3C[C@@H]([Si](C)(C)C)O[C@H]23)c1O, C16H26N2O2S2Si**

Vibrational wavenumbers, cm⁻¹: 18, 23, 32, 37, 55, 59, 76, 89, 93, 132, 136, 141, 147, 156, 162, 165, 177, 185, 189, 195, 217, 226, 247, 260, 285, 299, 314, 339, 360, 383, 402, 454, 504, 529, 547, 561, 582, 607, 620, 622, 635, 656, 681, 681, 704, 706, 718, 736, 751, 765, 769, 773, 796, 816, 844, 854, 865, 868, 879, 884, 904, 924, 934, 942, 947, 967, 980, 990, 996, 1004, 1045, 1064, 1075, 1140, 1160, 1169, 1179, 1182, 1206, 1223, 1230, 1249, 1260, 1276, 1285, 1287, 1290, 1294, 1297, 1307, 1321, 1349, 1355, 1356, 1363, 1368, 1372, 1380, 1406, 1448, 1457, 1460, 1461, 1469, 1471, 1474, 1478, 1484, 1490, 1492, 1498, 1519, 1543, 1611, 1650, 2957, 2976, 3026, 3027, 3028, 3028, 3032, 3038, 3048, 3051, 3075, 3102, 3106, 3108, 3109, 3110, 3117, 3118, 3122, 3132, 3148, 3152, 3175, 3189, 3548, 3636
Zero-point energy: 1060.1 kJ/mol
Entropy at 298.15 K (vibrations below 60 cm^-1 counted as 60): 725.4 J/(mol K)
Rotational constants (GHz): 0.292, 0.121, 0.095

**C(=C/[C@@H]1CC[C@@H]2CCC[C@H]2N1)/CCc1nn[nH]n1, C13H21N5**

Vibrational wavenumbers, cm⁻¹: 22, 30, 40, 57, 67, 93, 124, 129, 206, 221, 250, 295, 331, 345, 358, 387, 412, 446, 506, 511, 570, 589, 592, 623, 664, 680, 735, 764, 769, 775, 803, 830, 856, 881, 909, 913, 922, 965, 971, 978, 992, 1009, 1024, 1028, 1034, 1043, 1063, 1080, 1095, 1120, 1131, 1140, 1149, 1163, 1174, 1184, 1200, 1205, 1238, 1242, 1245, 1261, 1269, 1278, 1285, 1311, 1320, 1328, 1331, 1341, 1346, 1350, 1362, 1377, 1380, 1387, 1411, 1416, 1450, 1479, 1481, 1486, 1494, 1497, 1501, 1503, 1505, 1522, 1543, 1702, 2915, 3001, 3023, 3028, 3039, 3049, 3050, 3063, 3067, 3072, 3082, 3084, 3090, 3099, 3104, 3117, 3119, 3133, 3159, 3504, 3661
Zero-point energy: 900.5 kJ/mol
Entropy at 298.15 K (vibrations below 60 cm^-1 counted as 60): 539.6 J/(mol K)
Rotational constants (GHz): 0.919, 0.222, 0.197

**C(=C/[C@@H]1CC[C@H]2CCC[C@@H]2N1)/CCc1nn[nH]n1, C13H21N5**

Vibrational wavenumbers, cm⁻¹: 25, 38, 53, 62, 77, 94, 133, 139, 190, 218, 270, 281, 330, 350, 355, 383, 418, 460, 476, 513, 571, 585, 601, 615, 630, 672, 734, 762, 768, 777, 804, 832, 856, 875, 911, 915, 939, 970, 977, 987, 1007, 1016, 1025, 1028, 1033, 1046, 1068, 1084, 1097, 1129, 1137, 1142, 1148, 1166, 1184, 1186, 1196, 1210, 1229, 1245, 1251, 1256, 1274, 1280, 1284, 1315, 1319, 1328, 1332, 1344, 1346, 1353, 1357, 1364, 1380, 1385, 1411, 1420, 1449, 1472, 1480, 1481, 1489, 1493, 1498, 1500, 1502, 1522, 1555, 1713, 2894, 2976, 3002, 3020, 3031, 3041, 3049, 3050, 3059, 3067, 3069, 3089, 3091, 3099, 3103, 3116, 3116, 3134, 3156, 3500, 3663
Zero-point energy: 900.2 kJ/mol
Entropy at 298.15 K (vibrations below 60 cm^-1 counted as 60): 537.4 J/(mol K)
Rotational constants (GHz): 0.769, 0.255, 0.215

**CC(=O)CC/C(CC(C)=O)=N/O, C8H13NO3**

Vibrational wavenumbers, cm⁻¹: 32, 52, 84, 97, 117, 134, 150, 152, 188, 223, 312, 333, 344, 388, 401, 452, 464, 482, 538, 598, 606, 647, 770, 802, 828, 885, 906, 933, 959, 997, 1010, 1036, 1058, 1084, 1183, 1196, 1211, 1220, 1251, 1299, 1357, 1361, 1382, 1397, 1406, 1414, 1454, 1459, 1473, 1476, 1480, 1485, 1488, 1700, 1766, 1773, 3028, 3043, 3046, 3062, 3064, 3096, 3115, 3120, 3121, 3121, 3162, 3166, 3849
Zero-point energy: 540.0 kJ/mol
Entropy at 298.15 K (vibrations below 60 cm^-1 counted as 60): 484.2 J/(mol K)
Rotational constants (GHz): 1.245, 0.754, 0.567

**CC(=O)CC/C(CC(C)=O)=N\O, C8H13NO3**

Vibrational wavenumbers, cm⁻¹: 38, 67, 76, 95, 116, 131, 143, 147, 179, 249, 306, 319, 356, 371, 404, 434, 463, 467, 557, 573, 635, 673, 767, 787, 828, 854, 887, 948, 969, 996, 1000, 1043, 1059, 1085, 1181, 1196, 1214, 1223, 1246, 1293, 1356, 1376, 1381, 1394, 1403, 1415, 1451, 1455, 1475, 1476, 1485, 1486, 1488, 1705, 1763, 1774, 3030, 3041, 3043, 3048, 3070, 3095, 3101, 3117, 3118, 3140, 3162, 3163, 3848
Zero-point energy: 539.7 kJ/mol
Entropy at 298.15 K (vibrations below 60 cm^-1 counted as 60): 485.4 J/(mol K)
Rotational constants (GHz): 1.160, 0.795, 0.580

**CSCC(=O)NCB(O)O, C4H10BNO3S**

Vibrational wavenumbers, cm⁻¹: 30, 52, 82, 99, 154, 167, 185, 234, 252, 278, 352, 433, 442, 530, 568, 630, 643, 704, 728, 764, 810, 845, 864, 884, 961, 982, 1014, 1039, 1093, 1158, 1200, 1258, 1275, 1295, 1307, 1362, 1423, 1442, 1460, 1468, 1478, 1491, 1582, 1705, 3025, 3046, 3068, 3122, 3126, 3136, 3152, 3571, 3582, 3848
Zero-point energy: 415.1 kJ/mol
Entropy at 298.15 K (vibrations below 60 cm^-1 counted as 60): 450.0 J/(mol K)
Rotational constants (GHz): 2.019, 0.565, 0.525